## Computed bonds broken and formed (isolated molecules, 298.15 K, bond dissociation enthalpies in kJ/mol, ±2 kJ/mol)

NC1=NNCC1 + Cl -> NC1=NNC(Cl)C1 + [H][H]; broken C-H in NC1=NNCC1 377.1, Cl-H in Cl 431.1; formed C-Cl in NC1=NNC(Cl)C1 333.4, H-H in [H][H] 435.4; ΔH 808.2 - 768.8 = 39.4 kJ/mol

OCCN1CCN=N1 + OO -> OCCO + ON1CCN=N1; broken C-N in OCCN1CCN=N1 336.5, O-O in OO 209.5; formed C-O in OCCO 400.5, N-O in ON1CCN=N1 237.1; ΔH 546.0 - 637.6 = -91.6 kJ/mol